**Reaction enthalpies from bond strengths (computed, isolated molecules, 298.15 K, bond dissociation enthalpies in kJ/mol, machine-learned potential, ±1.8 kJ/mol)**

CP(C)(C)=O (trimethylphosphine oxide) + S (hydrogen sulfide) → CP(C)(=O)CS + [H][H] (hydrogen); broken C-H in CP(C)(C)=O (trimethylphosphine oxide) 431, S-H in S (hydrogen sulfide) 380; formed C-S in CP(C)(=O)CS 315, H-H in [H][H] (hydrogen) 435; ΔH 811 - 750 = 61 kJ/mol

C=C(C)CS + BrBr (bromine) → SCBr + C=C(C)Br; broken C-C in C=C(C)CS 388, Br-Br in BrBr (bromine) 192; formed C-Br in SCBr 261, C-Br in C=C(C)Br 331; ΔH 580 - 592 = -12 kJ/mol